# Bond strengths, computed (isolated molecules, 298.15 K, some bonds left out, machine-learned potential, ±0.5 kcal/mol)

## O=Cc1nc2ccc([N+](=O)[O-])cc2[nH]1

bond,radicals formed,bond dissociation enthalpy (kcal/mol)
C-C,[CH]=O + O=[N+]([O-])c1ccc2n[c][nH]c2c1,103.1
C-H,O=[C]c1nc2ccc([N+](=O)[O-])cc2[nH]1 + [H],95.0
C-H,O=Cc1nc2[c]cc([N+](=O)[O-])cc2[nH]1 + [H],115.6
C-H,O=Cc1nc2c[c]c([N+](=O)[O-])cc2[nH]1 + [H],115.9
C-H,O=Cc1nc2ccc([N+](=O)[O-])[c]c2[nH]1 + [H],116.7
N-H,O=CC1=Nc2ccc([N+](=O)[O-])cc2[N]1 + [H],107.7
C-N,O=Cc1nc2cc[c]cc2[nH]1 + O=[N+][O-],73.4

## CC(Cl)CCl

bond,radicals formed,bond dissociation enthalpy (kcal/mol)
C-C,[CH3] + Cl[CH]CCl,88.8
C-Cl,C[CH]CCl + [Cl],83.2
C-C,C[CH]Cl + [CH2]Cl,86.5
C-Cl,[CH2]C(C)Cl + [Cl],84.0
C-H,[CH2]C(Cl)CCl + [H],102.1
C-H,C[C](Cl)CCl + [H],95.4
C-H,CC(Cl)[CH]Cl + [H],97.7

## N#CC(O)(Cc1ccc(F)cc1)B(O)O

bond,radicals formed,bond dissociation enthalpy (kcal/mol)
C-C,[C]#N + OB(O)[C](O)Cc1ccc(F)cc1,104.6
C-O,N#C[C](Cc1ccc(F)cc1)B(O)O + [OH],80.5
C-C,N#C[C](O)B(O)O + [CH2]c1ccc(F)cc1,59.3
C-C,[CH2]C(O)(C#N)B(O)O + Fc1cc[c]cc1,105.8
C-F,N#CC(O)(Cc1cc[c]cc1)B(O)O + [F],128.1
C-B,N#C[C](O)Cc1ccc(F)cc1 + O[B]O,91.6
B-O,N#CC(O)([B]O)Cc1ccc(F)cc1 + [OH],153.2
O-H,N#CC([O])(Cc1ccc(F)cc1)B(O)O + [H],105.9
C-H,N#CC(O)([CH]c1ccc(F)cc1)B(O)O + [H],91.7
C-H,N#CC(O)(Cc1[c]cc(F)cc1)B(O)O + [H],114.2
C-H,N#CC(O)(Cc1c[c]c(F)cc1)B(O)O + [H],116.8

## Cc1ccc(-c2ccc(Cl)cc2)s1

bond,radicals formed,bond dissociation enthalpy (kcal/mol)
C-C,[CH3] + Clc1ccc(-c2cc[c]s2)cc1,108.4
C-C,Cc1cc[c]s1 + Clc1cc[c]cc1,124.0
C-Cl,Cc1ccc(-c2cc[c]cc2)s1 + [Cl],97.3
C-H,[CH2]c1ccc(-c2ccc(Cl)cc2)s1 + [H],85.3
C-H,Cc1[c]cc(-c2ccc(Cl)cc2)s1 + [H],115.4
C-H,Cc1c[c]c(-c2ccc(Cl)cc2)s1 + [H],114.8
C-H,Cc1ccc(-c2[c]cc(Cl)cc2)s1 + [H],112.8
C-H,Cc1ccc(-c2c[c]c(Cl)cc2)s1 + [H],114.4

## CP(CF)NC1CCCC1

bond,radicals formed,bond dissociation enthalpy (kcal/mol)
C-P,[CH3] + FC[P]NC1CCCC1,71.0
C-P,C[P]NC1CCCC1 + [CH2]F,69.3
C-F,[CH2]P(C)NC1CCCC1 + [F],105.8
N-P,C[P]CF + [NH]C1CCCC1,80.1
C-N,CP([NH])CF + [CH]1CCCC1,74.5
C-H,[CH2]P(CF)NC1CCCC1 + [H],98.6
C-H,CP([CH]F)NC1CCCC1 + [H],96.7
N-H,CP(CF)[N]C1CCCC1 + [H],93.3
C-H,CP(CF)N[C]1CCCC1 + [H],90.4
C-H,CP(CF)NC1[CH]CCC1 + [H],98.2
C-H,CP(CF)NC1C[CH]CC1 + [H],96.2

## O=[N+]([O-])c1cc2ccc(C3CC3)cc2o1

bond,radicals formed,bond dissociation enthalpy (kcal/mol)
C-C,O=[N+]([O-])c1cc2cc[c]cc2o1 + [CH]1CC1,113.5
C-H,O=[N+]([O-])c1[c]c2ccc(C3CC3)cc2o1 + [H],122.0
C-H,O=[N+]([O-])c1cc2[c]cc(C3CC3)cc2o1 + [H],113.9
C-H,O=[N+]([O-])c1cc2c[c]c(C3CC3)cc2o1 + [H],112.8
C-H,O=[N+]([O-])c1cc2ccc([C]3CC3)cc2o1 + [H],96.3
C-H,O=[N+]([O-])c1cc2ccc(C3[CH]C3)cc2o1 + [H],108.4
C-H,O=[N+]([O-])c1cc2ccc(C3CC3)[c]c2o1 + [H],115.4
C-N,O=[N+][O-] + [c]1cc2ccc(C3CC3)cc2o1,75.2

## CC(=O)OC(=O)CC1CCC1

bond,radicals formed,bond dissociation enthalpy (kcal/mol)
C-C,[CH3] + O=[C]OC(=O)CC1CCC1,90.4
C-O,C[C]=O + [O]C(=O)CC1CCC1,89.7
C-O,CC([O])=O + O=[C]CC1CCC1,89.5
C-C,CC(=O)O[C]=O + [CH2]C1CCC1,89.3
C-C,[CH2]C(=O)OC(C)=O + [CH]1CCC1,86.6
C-H,[CH2]C(=O)OC(=O)CC1CCC1 + [H],98.2
C-H,CC(=O)OC(=O)[CH]C1CCC1 + [H],92.1
C-H,CC(=O)OC(=O)C[C]1CCC1 + [H],98.2
C-H,CC(=O)OC(=O)CC1[CH]CC1 + [H],100.6
C-H,CC(=O)OC(=O)CC1C[CH]C1 + [H],99.9

## CCC=C=CCc1cccs1

bond,radicals formed,bond dissociation enthalpy (kcal/mol)
C-C,[CH3] + [CH2]C=C=CCc1cccs1,77.0
C-C,[CH2]C + [CH]=C=CCc1cccs1,79.0
C-C,[CH]=C=CCC + [CH2]c1cccs1,64.2
C-C,[CH2]C=C=CCC + [c]1cccs1,94.7
C-H,[CH2]CC=C=CCc1cccs1 + [H],101.7
C-H,C[CH]C=C=CCc1cccs1 + [H],86.2
C-H,CC[C]=C=CCc1cccs1 + [H],87.8
C-H,CCC=C=[C]Cc1cccs1 + [H],88.5
C-H,CCC=C=C[CH]c1cccs1 + [H],76.9
C-H,CCC=C=CCc1[c]ccs1 + [H],115.3
C-H,CCC=C=CCc1c[c]cs1 + [H],115.1
C-H,CCC=C=CCc1cc[c]s1 + [H],117.4